Torsional profiles, computed (isolated molecules, the rest relaxed at each angle, atoms numbered as in the SMILES, hydrogens last, ±0.1 kcal/mol)

CS(=O)(=O)C1=NCCO1

C1-S2-C5-N6 angle (degrees),torsional energy (kcal/mol)
-150,2.5
-120,2.4
-90,3.0
-60,2.5
-30,0.8
0,0.0
30,0.8
60,2.5
90,3.0
120,2.4
150,2.5
180,3.0

CCC(=O)Cl

C1-C2-C3-O4 angle (degrees),torsional energy (kcal/mol)
-150,1.7
-120,0.9
-90,1.1
-60,1.8
-30,0.9
0,0.0
30,0.9
60,1.8
90,1.1
120,0.9
150,1.7
180,2.3